**Proton affinities, computed (isolated molecules, 298.15 K, ±1.8 kJ/mol)**

**NC1CC(=O)N1**

ion formed	atom	proton affinity (kJ/mol)
NC1CC(=[OH+])N1	O	867
[NH3+]C1CC(=O)N1	N	862

**C=CC(Cl)OC=N**

ion formed	atom	proton affinity (kJ/mol)
C=CC(Cl)OC=[NH2+]	N	904
C=CC(Cl)[OH+]C=N	O	735